Proton affinities (computed, gas phase, 298.15 K, machine-learned potential, ±0.5 kcal/mol):

O=[N+]([O-])c1ccc(F)cn1:

| ion formed | atom | proton affinity (kcal/mol) |
| --- | --- | --- |
| O=[N+]([O-])c1ccc(F)c[nH+]1 | N | 202.3 |

O=[N+]([O-])c1ccc(F)nc1:

| ion formed | atom | proton affinity (kcal/mol) |
| --- | --- | --- |
| O=[N+]([O-])c1ccc(F)[nH+]c1 | N | 197.8 |

O=[N+]([O-])c1ccc(O)nc1:

| ion formed | atom | proton affinity (kcal/mol) |
| --- | --- | --- |
| O=[N+]([O-])c1ccc(O)[nH+]c1 | N | 204.5 |
| O=[N+]([O-])c1ccc([OH2+])nc1 | O | 163.3 |

O=[N+]([O-])c1ccc(S)cn1:

| ion formed | atom | proton affinity (kcal/mol) |
| --- | --- | --- |
| O=[N+]([O-])c1ccc(S)c[nH+]1 | N | 208.2 |
| O=[N+]([O-])c1ccc([SH2+])cn1 | S | 171.1 |

O=[N+]([O-])c1ccc([N+](=O)[O-])nc1:

| ion formed | atom | proton affinity (kcal/mol) |
| --- | --- | --- |
| O=[N+]([O-])c1ccc([N+](=O)[O-])[nH+]c1 | N | 196.2 |

OCc1ccc(Br)cn1:

| ion formed | atom | proton affinity (kcal/mol) |
| --- | --- | --- |
| OCc1ccc(Br)c[nH+]1 | N | 223.1 |

OCc1ccc(Br)nc1:

| ion formed | atom | proton affinity (kcal/mol) |
| --- | --- | --- |
| OCc1ccc(Br)[nH+]c1 | N | 221.0 |
| [OH2+]Cc1ccc(Br)nc1 | O | 183.3 |

OCc1ccc(C(F)(F)F)nc1:

| ion formed | atom | proton affinity (kcal/mol) |
| --- | --- | --- |
| OCc1ccc(C(F)(F)F)[nH+]c1 | N | 216.9 |
| [OH2+]Cc1ccc(C(F)(F)F)nc1 | O | 179.5 |